**Calculated bond dissociation enthalpies (gas phase, 298.15 K, some bonds left out, ±0.5 kcal/mol)**

**C=CCC(=O)Nc1cccc(C)c1**

bond: radicals formed, bond dissociation enthalpy (kcal/mol)
C-H: C=CCC(=O)Nc1[c]ccc(C)c1 + [H], 113.4
C-H: C=CCC(=O)Nc1cc[c]c(C)c1 + [H], 113.3
C-H: C=CCC(=O)Nc1[c]c(C)ccc1 + [H], 113.1
C-H: C=CCC(=O)Nc1c[c]cc(C)c1 + [H], 112.6
C-N: C=CCC([NH])=O + Cc1c[c]ccc1, 111.8
C-H: [CH]=CCC(=O)Nc1cccc(C)c1 + [H], 111.4
C-H: C=[C]CC(=O)Nc1cccc(C)c1 + [H], 108.2
C-C: C=CCC(=O)Nc1c[c]ccc1 + [CH3], 103.2
C-C: [CH]=C + [CH2]C(=O)Nc1cccc(C)c1, 97.2
N-H: C=CCC(=O)[N]c1cccc(C)c1 + [H], 96.8
C-H: [CH2]c1cccc(NC(=O)CC=C)c1 + [H], 91.0
C-N: C=CC[C]=O + Cc1cccc([NH])c1, 84.2
C-H: C=C[CH]C(=O)Nc1cccc(C)c1 + [H], 82.5
C-C: [CH2]C=C + Cc1cccc(N[C]=O)c1, 73.2

**C=CCCOC(=O)OC**

C-H: [CH]=CCCOC(=O)OC + [H], 111.3
C-H: C=[C]CCOC(=O)OC + [H], 108.2
C-O: C=CCCO[C]=O + C[O], 102.6
C-O: C=CCC[O] + CO[C]=O, 102.5
C-C: [CH]=C + [CH2]COC(=O)OC, 101.4
C-H: [CH2]OC(=O)OCCC=C + [H], 99.8
C-H: C=CC[CH]OC(=O)OC + [H], 98.7
C-O: [CH2]CC=C + COC([O])=O, 90.2
C-O: C=CCCOC([O])=O + [CH3], 87.6
C-H: C=C[CH]COC(=O)OC + [H], 86.9
C-C: [CH2]C=C + [CH2]OC(=O)OC, 75.4

**CC(=O)C1C=C(C#N)C1**

C-C: CC(=O)C1C=[C]C1 + [C]#N, 133.5
C-H: CC(=O)C1[C]=C(C#N)C1 + [H], 113.1
C-H: [CH2]C(=O)C1C=C(C#N)C1 + [H], 96.5
C-H: CC(=O)C1[CH]C(C#N)=C1 + [H], 93.7
C-C: [CH3] + N#CC1=CC([C]=O)C1, 85.2
C-H: CC(=O)[C]1C=C(C#N)C1 + [H], 82.2
C-C: C[C]=O + N#CC1=C[CH]C1, 69.9

**CS(=O)(=O)CC(=O)c1cccc(C(=O)O)c1**

C-H: CS(=O)(=O)CC(=O)c1cc[c]c(C(=O)O)c1 + [H], 114.4
C-H: CS(=O)(=O)CC(=O)c1c[c]cc(C(=O)O)c1 + [H], 113.3
C-H: CS(=O)(=O)CC(=O)c1[c]c(C(=O)O)ccc1 + [H], 113.0
C-H: CS(=O)(=O)CC(=O)c1[c]ccc(C(=O)O)c1 + [H], 112.4
O-H: CS(=O)(=O)CC(=O)c1cccc(C([O])=O)c1 + [H], 110.1
C-O: CS(=O)(=O)CC(=O)c1cccc([C]=O)c1 + [OH], 109.9
C-C: CS(=O)(=O)CC(=O)c1c[c]ccc1 + O=[C]O, 106.4
C-H: [CH2]S(=O)(=O)CC(=O)c1cccc(C(=O)O)c1 + [H], 104.7
C-C: CS(=O)(=O)C[C]=O + O=C(O)c1c[c]ccc1, 100.5
C-H: CS(=O)(=O)[CH]C(=O)c1cccc(C(=O)O)c1 + [H], 98.6
C-C: [CH2]S(C)(=O)=O + O=[C]c1cccc(C(=O)O)c1, 85.7
C-S: [CH3] + O=C(O)c1cccc(C(=O)C[S](=O)=O)c1, 74.2
C-S: C[S](=O)=O + [CH2]C(=O)c1cccc(C(=O)O)c1, 64.4

**OB(O)C1C=C1S**

B-O: [OH] + O[B]C1C=C1S, 149.9
O-H: [O]B(O)C1C=C1S + [H], 112.8
C-H: OB(O)C1[C]=C1S + [H], 108.9
C-B: O[B]O + SC1=C[CH]1, 103.2
C-H: OB(O)[C]1C=C1S + [H], 88.7
C-S: OB(O)C1[C]=C1 + [SH], 86.6
S-H: OB(O)C1C=C1[S] + [H], 77.8

**O=C1CC1S**

C-H: O=C1C[C]1S + [H], 90.4
S-H: O=C1CC1[S] + [H], 82.0

**COCC(=O)CN(C)C**

C-H: [CH2]OCC(=O)CN(C)C + [H], 97.3
C-H: [CH2]N(C)CC(=O)COC + [H], 92.6
C-H: CO[CH]C(=O)CN(C)C + [H], 84.3
C-O: [CH3] + CN(C)CC(=O)C[O], 82.6
C-N: C[N]CC(=O)COC + [CH3], 78.6
C-O: C[O] + [CH2]C(=O)CN(C)C, 76.7
C-C: [CH2]OC + CN(C)C[C]=O, 76.7
C-H: COCC(=O)[CH]N(C)C + [H], 75.8
C-C: COC[C]=O + [CH2]N(C)C, 74.0
C-N: [CH2]C(=O)COC + C[N]C, 71.3